## Proton affinities, computed (gas phase, 298.15 K, ±0.5 kcal/mol)

### FCN=CCC(F)(F)F

| ion formed | atom | proton affinity (kcal/mol) |
| --- | --- | --- |
| FC[NH+]=CCC(F)(F)F | N | 204.1 |

### FCN=CCCc1ccccc1

| ion formed | atom | proton affinity (kcal/mol) |
| --- | --- | --- |
| FC[NH+]=CCCc1ccccc1 | N | 219.4 |

### N#CCC=NCCO

| ion formed | atom | proton affinity (kcal/mol) |
| --- | --- | --- |
| N#CCC=[NH+]CCO | N | 218.0 |
| [NH+]#CCC=NCCO | N | 194.2 |

### N#CCC=NCCl

| ion formed | atom | proton affinity (kcal/mol) |
| --- | --- | --- |
| N#CCC=[NH+]CCl | N | 206.0 |
| [NH+]#CCC=NCCl | N | 189.2 |

### N#CCC=NCN

| ion formed | atom | proton affinity (kcal/mol) |
| --- | --- | --- |
| N#CCC=[NH+]CN | N | 218.9 |
| N#CCC=NC[NH3+] | N | 213.6 |
| [NH+]#CCC=NCN | N | 195.3 |

### N#CCC=NC[N+](=O)[O-]

| ion formed | atom | proton affinity (kcal/mol) |
| --- | --- | --- |
| N#CCC=[NH+]C[N+](=O)[O-] | N | 199.3 |
| [NH+]#CCC=NC[N+](=O)[O-] | N | 186.3 |

### N#CCC=NCc1ccccc1

| ion formed | atom | proton affinity (kcal/mol) |
| --- | --- | --- |
| N#CCC=[NH+]Cc1ccccc1 | N | 218.3 |
| [NH+]#CCC=NCc1ccccc1 | N | 193.8 |

### N#CCN=CCBr

| ion formed | atom | proton affinity (kcal/mol) |
| --- | --- | --- |
| N#CC[NH+]=CCBr | N | 205.5 |
| [NH+]#CCN=CCBr | N | 187.1 |

### N#CCN=CCC(F)(F)F

| ion formed | atom | proton affinity (kcal/mol) |
| --- | --- | --- |
| N#CC[NH+]=CCC(F)(F)F | N | 198.8 |
| [NH+]#CCN=CCC(F)(F)F | N | 185.2 |

### N#CCN=CCC(N)=O

| ion formed | atom | proton affinity (kcal/mol) |
| --- | --- | --- |
| N#CC[NH+]=CCC(N)=O | N | 220.7 |
| N#CCN=CCC(N)=[OH+] | O | 215.7 |
| [NH+]#CCN=CCC(N)=O | N | 192.4 |

### N#CCN=CCCO

| ion formed | atom | proton affinity (kcal/mol) |
| --- | --- | --- |
| N#CC[NH+]=CCCO | N | 215.5 |
| [NH+]#CCN=CCCO | N | 189.2 |

### N#CCN=CCCc1ccccc1

| ion formed | atom | proton affinity (kcal/mol) |
| --- | --- | --- |
| N#CC[NH+]=CCCc1ccccc1 | N | 217.7 |
| [NH+]#CCN=CCCc1ccccc1 | N | 195.1 |